# Computed conformers (gas phase, atoms numbered as in the SMILES, hydrogens last, ±0.004 eV)

## C#CC[C@](O)(OC)C(F)F

conformer: shape | energy above the lowest (eV)
1: C2-C3-C4-O5 52°; C3-C4-O5-H14 -45°; C3-C4-O6-C7 -179°; C3-C4-C8-F9 -53° | 0.000
2: C2-C3-C4-O5 50°; C3-C4-O5-H14 -47°; C3-C4-O6-C7 174°; C3-C4-C8-F9 60° | 0.044
3: C2-C3-C4-O5 -65°; C3-C4-O5-H14 175°; C3-C4-O6-C7 58°; C3-C4-C8-F9 65° | 0.054
4: C2-C3-C4-O5 -177°; C3-C4-O5-H14 156°; C3-C4-O6-C7 166°; C3-C4-C8-F9 -166° | 0.079
5: C2-C3-C4-O5 -56°; C3-C4-O5-H14 -50°; C3-C4-O6-C7 180°; C3-C4-C8-F9 64° | 0.090

18
C#CC[C@](O)(OC)C(F)F conformer 1, 0.000 eV
C -0.9689 0.3993 -3.1055
C -0.1433 0.4983 -2.2330
C 0.8327 0.5286 -1.1488
C 0.2684 -0.1689 0.0902
O -0.2203 -1.4447 -0.1919
O -0.7164 0.6853 0.5926
C -1.3771 0.2408 1.7703
C 1.3677 -0.4133 1.1281
F 2.4145 -1.0546 0.5597
F 1.8230 0.7728 1.5948
H -1.6869 0.3462 -3.8857
H 1.7405 0.0154 -1.4599
H 1.0835 1.5539 -0.8845
H -0.7479 -1.3796 -0.9965
H -2.2833 0.8318 1.8502
H -0.7629 0.4162 2.6551
H -1.6381 -0.8141 1.7003
H 1.0148 -1.0134 1.9644

18
C#CC[C@](O)(OC)C(F)F conformer 2, 0.044 eV
C 2.8553 -0.5881 1.4444
C 2.1885 -0.4377 0.4518
C 1.3346 -0.1840 -0.7030
C -0.0634 0.2542 -0.2452
O -0.0058 1.2837 0.6943
O -0.6670 -0.9038 0.2374
C -1.9493 -0.7704 0.8489
C -0.7956 0.8707 -1.4400
F -0.9019 -0.0527 -2.4249
F -2.0473 1.2529 -1.1039
H 3.4611 -0.7518 2.3007
H 1.7787 0.6023 -1.3142
H 1.2324 -1.0793 -1.3118
H 0.6489 1.0291 1.3556
H -2.7389 -0.7830 0.1011
H -2.0116 0.1465 1.4299
H -2.0535 -1.6286 1.5053
H -0.2653 1.7400 -1.8263

18
C#CC[C@](O)(OC)C(F)F conformer 3, 0.054 eV
C 0.7574 -0.6208 3.1131
C 0.7409 -0.6676 1.9098
C 0.7313 -0.7052 0.4511
C -0.2635 0.2714 -0.1788
O -1.5461 -0.1530 0.1839
O -0.1060 0.3660 -1.5602
C -0.2418 -0.8525 -2.2765
C -0.0527 1.6898 0.3503
F 1.1538 2.1654 -0.0207
F -1.0040 2.5031 -0.1784
H 0.7715 -0.5889 4.1739
H 1.7226 -0.4695 0.0649
H 0.4650 -1.7082 0.1205
H -2.1677 0.5035 -0.1475
H -1.1285 -1.3997 -1.9591
H -0.3401 -0.5761 -3.3209
H 0.6406 -1.4829 -2.1597
H -0.1327 1.7251 1.4342

18
C#CC[C@](O)(OC)C(F)F conformer 4, 0.079 eV
C -1.9091 -1.1953 2.2882
C -0.9385 -0.5573 1.9695
C 0.2545 0.1895 1.5821
C 0.4779 0.2229 0.0744
O 1.6797 0.8957 -0.1375
O -0.6341 0.8836 -0.4664
C -0.5397 1.3215 -1.8148
C 0.5601 -1.1984 -0.4965
F 1.0604 -1.1401 -1.7674
F 1.4224 -1.9506 0.2217
H -2.7680 -1.7484 2.5766
H 0.1736 1.2273 1.9016
H 1.1361 -0.2455 2.0474
H 2.0433 0.6267 -0.9862
H -0.5501 0.4896 -2.5182
H -1.4137 1.9426 -1.9809
H 0.3552 1.9232 -1.9702
H -0.4101 -1.6871 -0.5235

## C[C@H]1CCCS[C@H]1S(C)(=O)=O

1: S6-C7-S8-C9 -52°; C1 on C2 equatorial; S8 on C7 axial | 0.000
2: S6-C7-S8-C9 -71°; C1 on C2 axial; S8 on C7 equatorial | 0.086
3: S6-C7-S8-C9 41°; C1 on C2 axial; S8 on C7 equatorial | 0.137
4: S6-C7-S8-C9 -147°; C1 on C2 equatorial; S8 on C7 axial | 0.176

## C[C@]1(NCc2cccc3nccnc23)CCC[C@@H]1C=O

1: C1-C2-N3-C4 72°; C2-N3-C4-C5 -177°; N3-C4-C5-C6 112°; C17-C18-C19-O20 -14° | 0.000
2: C1-C2-N3-C4 -164°; C2-N3-C4-C5 -170°; N3-C4-C5-C6 111°; C17-C18-C19-O20 2° | 0.032
3: C1-C2-N3-C4 -51°; C2-N3-C4-C5 -62°; N3-C4-C5-C6 117°; C17-C18-C19-O20 -16° | 0.040
4: C1-C2-N3-C4 -59°; C2-N3-C4-C5 -170°; N3-C4-C5-C6 6°; C17-C18-C19-O20 -146° | 0.052
5: C1-C2-N3-C4 69°; C2-N3-C4-C5 -59°; N3-C4-C5-C6 118°; C17-C18-C19-O20 132° | 0.071